## Vibrations (calculated, gas phase, harmonic)

### C[Si](C)(C)CCCC(N)=O, C7H17NOSi

Harmonic vibrations (cm^-1): 22, 29, 44, 98, 108, 144, 159, 165, 190, 191, 196, 206, 230, 256, 294, 329, 463, 516, 599, 620, 644, 668, 674, 696, 704, 712, 759, 780, 817, 860, 861, 877, 906, 954, 1032, 1075, 1087, 1168, 1194, 1265, 1286, 1288, 1296, 1296, 1333, 1382, 1425, 1452, 1458, 1460, 1462, 1470, 1472, 1472, 1478, 1488, 1627, 1767, 3004, 3025, 3025, 3028, 3031, 3042, 3054, 3076, 3096, 3106, 3108, 3108, 3109, 3111, 3113, 3608, 3750
Zero-point energy: 145.7 kcal/mol
Entropy at 298.15 K (vibrations below 60 cm^-1 counted as 60): 507.3 J/(mol K)
Rotational constants (GHz): 1.998, 0.486, 0.473

### C[Si](C)(C)CCC[C@@H]1CO1, C8H18OSi

Harmonic vibrations (cm^-1): 28, 42, 71, 94, 122, 148, 160, 163, 166, 186, 191, 210, 239, 291, 311, 422, 480, 612, 651, 674, 698, 704, 712, 747, 772, 789, 822, 860, 863, 878, 888, 948, 983, 1035, 1067, 1079, 1103, 1162, 1170, 1202, 1212, 1287, 1288, 1289, 1292, 1295, 1311, 1344, 1387, 1453, 1458, 1459, 1461, 1462, 1472, 1473, 1477, 1479, 1504, 1536, 3001, 3018, 3025, 3026, 3026, 3027, 3042, 3063, 3083, 3107, 3107, 3109, 3109, 3110, 3110, 3111, 3119, 3203
Zero-point energy: 153.1 kcal/mol
Entropy at 298.15 K (vibrations below 60 cm^-1 counted as 60): 500.0 J/(mol K)
Rotational constants (GHz): 2.462, 0.394, 0.387

### C[Si](C)(C)CCCCC(=O)O, C8H18O2Si

Harmonic vibrations (cm^-1): 18, 35, 41, 77, 91, 128, 144, 159, 162, 181, 189, 201, 226, 239, 266, 303, 363, 512, 522, 610, 625, 652, 658, 674, 698, 703, 717, 747, 774, 797, 847, 858, 872, 884, 889, 995, 1041, 1060, 1089, 1131, 1183, 1198, 1254, 1286, 1288, 1294, 1295, 1322, 1342, 1350, 1404, 1427, 1453, 1459, 1460, 1461, 1467, 1472, 1472, 1478, 1485, 1503, 1816, 3002, 3015, 3026, 3026, 3027, 3041, 3045, 3050, 3069, 3090, 3100, 3107, 3108, 3109, 3110, 3111, 3112, 3773
Zero-point energy: 156.2 kcal/mol
Entropy at 298.15 K (vibrations below 60 cm^-1 counted as 60): 526.3 J/(mol K)
Rotational constants (GHz): 1.847, 0.341, 0.330